**Reaction enthalpies from bond strengths (computed, gas phase, 298.15 K, bond dissociation enthalpies in kJ/mol, ±2 kJ/mol)**

C=C(C)CC=Cc1ccc(OC)cc1 + F -> COc1ccc(C=CF)cc1 + C=C(C)C
Broken: C-C in C=C(C)CC=Cc1ccc(OC)cc1 368.1, F-H in F 570.3
Formed: C-F in COc1ccc(C=CF)cc1 516.6, C-H in C=C(C)C 372.2
ΔH = 938.4 - 888.8 = 49.6 kJ/mol

CN=Cc1ccc(OC)cc1 + ClCl -> Cl + CN=Cc1ccc(OC)cc1Cl
Broken: H-C in CN=Cc1ccc(OC)cc1 478.9, Cl-Cl in ClCl 242.0
Formed: H-Cl in Cl 431.1, C-Cl in CN=Cc1ccc(OC)cc1Cl 409.0
ΔH = 720.9 - 840.1 = -119.2 kJ/mol